Computed conformers (isolated molecules, atoms numbered as in the SMILES, hydrogens last, ±0.4 kJ/mol)

O=S(=O)(Nc1ccsn1)[C@H]1CC[C@H]2NCC[C@@H]2C1:

conformer: shape, energy above the lowest (kJ/mol)
1: O1-S2-N4-C5 -57°; S2-N4-C5-C6 46°; O1-S2-C10-C11 176°; S2 on C10 axial; N14 on C13 equatorial; C16 on C17 equatorial, 0.0
2: O1-S2-N4-C5 -173°; S2-N4-C5-C6 -46°; O1-S2-C10-C11 -73°; S2 on C10 axial; N14 on C13 equatorial; C16 on C17 equatorial, 0.7
3: O1-S2-N4-C5 -57°; S2-N4-C5-C6 47°; O1-S2-C10-C11 177°; S2 on C10 axial; N14 on C13 equatorial; C16 on C17 equatorial, 2.0
4: O1-S2-N4-C5 172°; S2-N4-C5-C6 -42°; O1-S2-C10-C11 174°; S2 on C10 axial; N14 on C13 equatorial; C16 on C17 equatorial, 3.2

O=S(=O)(Nc1ccsn1)[C@H]1CC[C@@H]2NCC[C@H]2C1:

1: O1-S2-N4-C5 179°; S2-N4-C5-C6 -51°; O1-S2-C10-C11 55°; S2 on C10 equatorial; N14 on C13 equatorial; C16 on C17 equatorial, 0.0
2: O1-S2-N4-C5 -171°; S2-N4-C5-C6 -47°; O1-S2-C10-C11 -70°; S2 on C10 equatorial; N14 on C13 equatorial; C16 on C17 equatorial, 0.2
3: O1-S2-N4-C5 -59°; S2-N4-C5-C6 48°; O1-S2-C10-C11 172°; S2 on C10 equatorial; N14 on C13 equatorial; C16 on C17 equatorial, 0.4
4: O1-S2-N4-C5 -48°; S2-N4-C5-C6 50°; O1-S2-C10-C11 44°; S2 on C10 equatorial; N14 on C13 equatorial; C16 on C17 equatorial, 0.7
5: O1-S2-N4-C5 172°; S2-N4-C5-C6 -42°; O1-S2-C10-C11 173°; S2 on C10 equatorial; N14 on C13 equatorial; C16 on C17 equatorial, 2.5